Electron affinities of radicals (computed, gas phase, 298.15 K, machine-learned potential, ±0.6 kcal/mol)

| radical | anion | electron affinity (kcal/mol) |
| --- | --- | --- |
| [O]C(=O)C1CCCC(C(F)(F)F)O1 | O=C([O-])C1CCCC(C(F)(F)F)O1 | 91.4 |